**Geometry and vibrations of NCc1ccc2cccc(F)c2c1OC(F)(F)F, C12H9F4NO (calculated, isolated molecules, Å, at the energy minimum)**

Harmonic vibrations (cm^-1): 38, 61, 74, 87, 115, 140, 180, 223, 246, 253, 281, 297, 315, 365, 407, 454, 462, 495, 516, 521, 544, 556, 593, 608, 637, 663, 700, 723, 735, 774, 809, 828, 847, 867, 905, 906, 917, 981, 990, 998, 1056, 1067, 1086, 1144, 1172, 1188, 1192, 1200, 1231, 1259, 1265, 1284, 1307, 1328, 1378, 1386, 1410, 1427, 1475, 1509, 1524, 1547, 1627, 1656, 1662, 1684, 3045, 3088, 3185, 3189, 3205, 3206, 3219, 3503, 3590
Zero-point energy: 122.1 kcal/mol
Entropy at 298.15 K (vibrations below 60 cm^-1 counted as 60): 508.6 J/(mol K)
Rotational constants (GHz): 0.603, 0.411, 0.267

27
NCc1ccc2cccc(F)c2c1OC(F)(F)F C12H9F4NO
C -1.10 -1.52 -2.14
H 2.14 -2.27 1.09
C 1.39 0.95 3.41
H 0.16 -0.72 -3.54
C 1.72 -0.16 2.68
C -0.36 -1.09 -0.90
N -0.16 -1.64 -3.26
H 0.07 2.68 3.54
F -0.23 2.59 -1.06
H -1.93 -0.84 -2.33
H 1.91 1.18 4.33
F -1.30 2.35 1.46
H 0.91 -2.82 -0.98
H -1.51 -2.51 -1.96
F -0.87 1.42 -2.73
C -0.31 1.52 1.82
C -0.64 0.06 -0.22
C 0.67 -1.93 -0.41
C 1.35 -1.62 0.73
H -0.63 -2.04 -4.06
C 0.00 0.40 1.01
C -1.25 1.89 -1.53
C 1.03 -0.46 1.48
O -1.65 0.91 -0.70
C 0.36 1.80 2.98
F -2.28 2.70 -1.72
H 2.50 -0.83 3.01